Proton affinities, calculated (gas phase, 298.15 K, ±0.5 kcal/mol)

**CC=C=Cc1ccc(N)cc1**

ion formed              atom  proton affinity (kcal/mol)
CC=C=Cc1ccc([NH3+])cc1  N     213.3

**CC=C=Cc1ccc(OC)cc1**

ion formed              atom  proton affinity (kcal/mol)
CC=C=Cc1ccc([OH+]C)cc1  O     190.5

**CCC=C=CCCC#N**

ion formed        atom  proton affinity (kcal/mol)
CCC=C=CCCC#[NH+]  N     194.8